Computed vibrations of CC(=O)Nc1cccc(F)c1O, C8H8FNO2 (isolated molecules, harmonic)

Vibrational wavenumbers, cm⁻¹: 36, 49, 75, 153, 174, 262, 275, 300, 309, 344, 382, 480, 527, 550, 554, 572, 581, 630, 643, 733, 783, 788, 839, 907, 923, 986, 1010, 1047, 1058, 1084, 1176, 1239, 1244, 1270, 1288, 1355, 1376, 1406, 1477, 1497, 1508, 1531, 1585, 1663, 1677, 1764, 3055, 3131, 3166, 3205, 3224, 3261, 3630, 3821
Zero-point energy: 398 kJ/mol
Entropy at 298.15 K (vibrations below 60 cm^-1 counted as 60): 436.4 J/(mol K)
Rotational constants (GHz): 1.942, 0.589, 0.453